**Computed conformers (gas phase, atoms numbered as in the SMILES, hydrogens last, ±0.004 eV)**

CN(/C=C\c1cccs1)CS(C)(=O)=O

conformer: shape | energy above the lowest (eV)
1: C1-N2-C3-C4 -24°; C3-C4-C5-C6 -38°; C1-N2-C10-S11 84°; N2-C10-S11-C12 69° | 0.000
2: C1-N2-C3-C4 -174°; C3-C4-C5-C6 37°; C1-N2-C10-S11 -75°; N2-C10-S11-C12 -78° | 0.015
3: C1-N2-C3-C4 21°; C3-C4-C5-C6 -136°; C1-N2-C10-S11 -82°; N2-C10-S11-C12 -61° | 0.055
4: C1-N2-C3-C4 171°; C3-C4-C5-C6 134°; C1-N2-C10-S11 74°; N2-C10-S11-C12 79° | 0.058

CN(/C=C/c1cccs1)Cc1ccc(Cl)cc1

1: C1-N2-C3-C4 6°; C3-C4-C5-C6 172°; C1-N2-C10-C11 59°; N2-C10-C11-C12 60° | 0.000
2: C1-N2-C3-C4 5°; C3-C4-C5-C6 171°; C1-N2-C10-C11 59°; N2-C10-C11-C12 49° | 0.003
3: C1-N2-C3-C4 -8°; C3-C4-C5-C6 -174°; C1-N2-C10-C11 67°; N2-C10-C11-C12 -135° | 0.007
4: C1-N2-C3-C4 -144°; C3-C4-C5-C6 -172°; C1-N2-C10-C11 -56°; N2-C10-C11-C12 -58° | 0.042

CN(/C=C\c1cccs1)Cc1ccc(Cl)cc1

1: C1-N2-C3-C4 -175°; C3-C4-C5-C6 19°; C1-N2-C10-C11 74°; N2-C10-C11-C12 -161° | 0.000
2: C1-N2-C3-C4 9°; C3-C4-C5-C6 52°; C1-N2-C10-C11 -67°; N2-C10-C11-C12 126° | 0.006
3: C1-N2-C3-C4 -170°; C3-C4-C5-C6 -59°; C1-N2-C10-C11 99°; N2-C10-C11-C12 158° | 0.008
4: C1-N2-C3-C4 170°; C3-C4-C5-C6 -23°; C1-N2-C10-C11 66°; N2-C10-C11-C12 86° | 0.012

CN(/C=C/c1ccncc1)CCO

1: C1-N2-C3-C4 8°; C3-C4-C5-C6 167°; C1-N2-C11-C12 -78°; N2-C11-C12-O13 -58°; C11-C12-O13-H27 48° | 0.000
2: C1-N2-C3-C4 -4°; C3-C4-C5-C6 -166°; C1-N2-C11-C12 -79°; N2-C11-C12-O13 66°; C11-C12-O13-H27 -176° | 0.031
3: C1-N2-C3-C4 -9°; C3-C4-C5-C6 -164°; C1-N2-C11-C12 143°; N2-C11-C12-O13 -58°; C11-C12-O13-H27 49° | 0.038
4: C1-N2-C3-C4 -151°; C3-C4-C5-C6 18°; C1-N2-C11-C12 -132°; N2-C11-C12-O13 59°; C11-C12-O13-H27 -57° | 0.043

CN(/C=C\c1ccncc1)CCO

1: C1-N2-C3-C4 60°; C3-C4-C5-C6 19°; C1-N2-C11-C12 -156°; N2-C11-C12-O13 59°; C11-C12-O13-H27 -48° | 0.000
2: C1-N2-C3-C4 -32°; C3-C4-C5-C6 149°; C1-N2-C11-C12 74°; N2-C11-C12-O13 60°; C11-C12-O13-H27 -45° | 0.016
3: C1-N2-C3-C4 179°; C3-C4-C5-C6 -36°; C1-N2-C11-C12 95°; N2-C11-C12-O13 -60°; C11-C12-O13-H27 170° | 0.049
4: C1-N2-C3-C4 12°; C3-C4-C5-C6 44°; C1-N2-C11-C12 113°; N2-C11-C12-O13 -57°; C11-C12-O13-H27 58° | 0.096

CN(/C=C\c1ccncc1)CO

1: C1-N2-C3-C4 11°; C3-C4-C5-C6 -139°; C1-N2-C11-O12 -76°; N2-C11-O12-H24 -66° | 0.000
2: C1-N2-C3-C4 172°; C3-C4-C5-C6 148°; C1-N2-C11-O12 -77°; N2-C11-O12-H24 -71° | 0.016
3: C1-N2-C3-C4 -156°; C3-C4-C5-C6 119°; C1-N2-C11-O12 77°; N2-C11-O12-H24 82° | 0.021
4: C1-N2-C3-C4 50°; C3-C4-C5-C6 -155°; C1-N2-C11-O12 65°; N2-C11-O12-H24 -175° | 0.058